**Conformers (computed, gas phase, atoms numbered as in the SMILES, hydrogens last, ±0.1 kcal/mol)**

O=C(NC1CCC1)N[C@@H]1C[C@@H]2CCCCCS[C@@]23OOC[C@@H]13:

{"conformer": "1", "shape": "O1-C2-N3-C4 -11°; C2-N3-C4-C5 -85°; O1-C2-N8-C9 -11°; C2-N8-C9-C10 -172°", "delta_e_kcal_per_mol": 0.00}
{"conformer": "2", "shape": "O1-C2-N3-C4 -10°; C2-N3-C4-C5 176°; O1-C2-N8-C9 -10°; C2-N8-C9-C10 -173°", "delta_e_kcal_per_mol": 1.69}
{"conformer": "3", "shape": "O1-C2-N3-C4 -12°; C2-N3-C4-C5 169°; O1-C2-N8-C9 -11°; C2-N8-C9-C10 -82°", "delta_e_kcal_per_mol": 1.97}
{"conformer": "4", "shape": "O1-C2-N3-C4 -164°; C2-N3-C4-C5 44°; O1-C2-N8-C9 -9°; C2-N8-C9-C10 -173°", "delta_e_kcal_per_mol": 3.01}
{"conformer": "5", "shape": "O1-C2-N3-C4 10°; C2-N3-C4-C5 -156°; O1-C2-N8-C9 10°; C2-N8-C9-C10 -177°", "delta_e_kcal_per_mol": 3.35}

O=C(NC1CCC1)N[C@@H]1C[C@@H]2CCCCCS[C@]23OOC[C@H]13:

{"conformer": "1", "shape": "O1-C2-N3-C4 -162°; C2-N3-C4-C5 169°; O1-C2-N8-C9 -10°; C2-N8-C9-C10 -174°", "delta_e_kcal_per_mol": 0.00}
{"conformer": "2", "shape": "O1-C2-N3-C4 -10°; C2-N3-C4-C5 -81°; O1-C2-N8-C9 -10°; C2-N8-C9-C10 -171°", "delta_e_kcal_per_mol": 0.03}
{"conformer": "3", "shape": "O1-C2-N3-C4 -9°; C2-N3-C4-C5 59°; O1-C2-N8-C9 -13°; C2-N8-C9-C10 -173°", "delta_e_kcal_per_mol": 0.19}
{"conformer": "4", "shape": "O1-C2-N3-C4 -13°; C2-N3-C4-C5 170°; O1-C2-N8-C9 -10°; C2-N8-C9-C10 -168°", "delta_e_kcal_per_mol": 0.64}
{"conformer": "5", "shape": "O1-C2-N3-C4 -176°; C2-N3-C4-C5 172°; O1-C2-N8-C9 -10°; C2-N8-C9-C10 -175°", "delta_e_kcal_per_mol": 0.82}